**Enthalpies of isomers, calculated (gas phase, 298.15 K)**

C8H14N2O2 (±0.2 kcal/mol):

{"isomer": "NC(=O)[C@@H]1CCCC[C@@H]1C(N)=O", "delta_h_relative_to_the_lowest_isomer_listed_kcal_per_mol": 2.3}
{"isomer": "NC(=O)[C@H]1CCCC[C@@H]1C(N)=O", "delta_h_relative_to_the_lowest_isomer_listed_kcal_per_mol": 0.0}

C6H7ClOS (±0.19 kcal/mol):

{"isomer": "C=C[C@H](Cl)S/C=C\\C=O", "delta_h_relative_to_the_lowest_isomer_listed_kcal_per_mol": 0.0}
{"isomer": "C=C[C@H](Cl)S/C=C/C=O", "delta_h_relative_to_the_lowest_isomer_listed_kcal_per_mol": 0.0}

C17H25N5S (±1 kcal/mol):

{"isomer": "NCc1c[nH]nc1CS[C@]1(C#C[C@@H]2C[C@H]3CC[C@H]3N2)CCCN1", "delta_h_relative_to_the_lowest_isomer_listed_kcal_per_mol": 43.7}
{"isomer": "C[C@H]1C[C@@H]2CCN[C@]2(C#C[C@H]2CCCS2)[C@H]1[C@@H](C)c1nnn[nH]1", "delta_h_relative_to_the_lowest_isomer_listed_kcal_per_mol": 22.9}
{"isomer": "CN(C)[C@H](C[C@H]1CCc2ccncc2C1)[C@H](NN)c1cscn1", "delta_h_relative_to_the_lowest_isomer_listed_kcal_per_mol": 0.0}

C5H7NO3 (±0.19 kcal/mol):

{"isomer": "C=CC/C(=N/O)C(=O)O", "delta_h_relative_to_the_lowest_isomer_listed_kcal_per_mol": 3.4}
{"isomer": "C=CC/C(=N\\O)C(=O)O", "delta_h_relative_to_the_lowest_isomer_listed_kcal_per_mol": 0.0}

C11H8N4O3S2 (±0.3 kcal/mol):

{"isomer": "C#Cc1cc(/C=N/O)ccc1NS(=O)(=O)c1cnns1", "delta_h_relative_to_the_lowest_isomer_listed_kcal_per_mol": 0.0}
{"isomer": "C#Cc1cc(/C=N\\O)ccc1NS(=O)(=O)c1cnns1", "delta_h_relative_to_the_lowest_isomer_listed_kcal_per_mol": 2.1}

C12H17N3O2 (±0.3 kcal/mol):

{"isomer": "CN(C)[C@]1(N)O[C@H]1C(=O)NCc1ccccc1", "delta_h_relative_to_the_lowest_isomer_listed_kcal_per_mol": 0.3}
{"isomer": "CN(C)[C@]1(N)O[C@@H]1C(=O)NCc1ccccc1", "delta_h_relative_to_the_lowest_isomer_listed_kcal_per_mol": 0.0}

C5H8FNOS (±0.19 kcal/mol):

{"isomer": "C[S@](=O)C[C@H](C#N)CF", "delta_h_relative_to_the_lowest_isomer_listed_kcal_per_mol": 0.0}
{"isomer": "C[S@](=O)C[C@@H](C#N)CF", "delta_h_relative_to_the_lowest_isomer_listed_kcal_per_mol": 0.4}

C7H9NO5 (±0.2 kcal/mol):

{"isomer": "CC(=O)C[C@H]1COC(=O)[C@@H]1[N+](=O)[O-]", "delta_h_relative_to_the_lowest_isomer_listed_kcal_per_mol": 1.2}
{"isomer": "CC(=O)C[C@H]1COC(=O)[C@H]1[N+](=O)[O-]", "delta_h_relative_to_the_lowest_isomer_listed_kcal_per_mol": 0.0}